Computed conformers of CC(C)(C)/C=C/C=C\C=C\c1ccc(N)cc1 (isolated molecules, atoms numbered as in the SMILES, hydrogens last, ±0.1 kcal/mol)

conformer,shape,relative energy (kcal/mol)
1,C1-C2-C5-C6 122°; C5-C6-C7-C8 -180°; C7-C8-C9-C10 180°; C9-C10-C11-C12 1°; C13-C14-N15-H35 27°,0.00
2,C1-C2-C5-C6 -121°; C5-C6-C7-C8 -180°; C7-C8-C9-C10 178°; C9-C10-C11-C12 168°; C13-C14-N15-H35 26°,0.09
3,C1-C2-C5-C6 1°; C5-C6-C7-C8 43°; C7-C8-C9-C10 -174°; C9-C10-C11-C12 178°; C13-C14-N15-H35 -26°,2.81
4,C1-C2-C5-C6 2°; C5-C6-C7-C8 -40°; C7-C8-C9-C10 173°; C9-C10-C11-C12 175°; C13-C14-N15-H35 26°,2.83